Acidities (calculated, isolated molecules, 298.15 K, ±2 kJ/mol)

**CC(=O)OCCC(C)C(C)=O**

ion formed	atom	deprotonation enthalpy (kJ/mol)
[CH2-]C(=O)C(C)CCOC(C)=O	C	1512
CC(=O)OCC[C-](C)C(C)=O	C	1524
[CH2-]C(=O)OCCC(C)C(C)=O	C	1539

**C#COB(O)C1Cc2nn[nH]c2C1**

ion formed	atom	deprotonation enthalpy (kJ/mol)
C#COB([O-])C1Cc2nn[nH]c2C1	O	1409
C#COB(O)C1Cc2nn[n-]c2C1	N	1428
[C-]#COB(O)C1Cc2nn[nH]c2C1	C	1517

**O=C1CC(Cc2ccccc2)CCN1Br**

ion formed	atom	deprotonation enthalpy (kJ/mol)
O=C1[CH-]C(Cc2ccccc2)CCN1Br	C	1517

**CSCCC(CCN)N(C)C**

ion formed	atom	deprotonation enthalpy (kJ/mol)
CSCCC(CC[NH-])N(C)C	N	1617

**NC(=O)c1nc2ccc(O)cc2[nH]1**

ion formed	atom	deprotonation enthalpy (kJ/mol)
NC(=O)c1nc2ccc(O)cc2[n-]1	N	1413
NC(=O)c1nc2ccc([O-])cc2[nH]1	O	1424
[NH-]C(=O)c1nc2ccc(O)cc2[nH]1	N	1475

**COCS(=O)(=O)NCN(C)C**

ion formed	atom	deprotonation enthalpy (kJ/mol)
COCS(=O)(=O)[N-]CN(C)C	N	1431
CO[CH-]S(=O)(=O)NCN(C)C	C	1539